# Conformers of C=C/C=C(/C(=O)C(F)F)c1ccc(N)cc1, computed (gas phase, atoms numbered as in the SMILES, hydrogens last, ±0.4 kJ/mol)

{"conformer": "1", "shape": "C1-C2-C3-C4 -177°; C3-C4-C5-O6 177°; C4-C5-C7-F8 -57°; C3-C4-C10-C11 54°; C12-C13-N14-H24 -27°", "energy_above_the_lowest_kj_per_mol": 0.00}
{"conformer": "2", "shape": "C1-C2-C3-C4 180°; C3-C4-C5-O6 -179°; C4-C5-C7-F8 -61°; C3-C4-C10-C11 -89°; C12-C13-N14-H24 157°", "energy_above_the_lowest_kj_per_mol": 3.62}
{"conformer": "3", "shape": "C1-C2-C3-C4 -180°; C3-C4-C5-O6 0°; C4-C5-C7-F8 -59°; C3-C4-C10-C11 -88°; C12-C13-N14-H24 -26°", "energy_above_the_lowest_kj_per_mol": 5.88}
{"conformer": "4", "shape": "C1-C2-C3-C4 179°; C3-C4-C5-O6 -15°; C4-C5-C7-F8 -67°; C3-C4-C10-C11 95°; C12-C13-N14-H24 -158°", "energy_above_the_lowest_kj_per_mol": 7.33}
{"conformer": "5", "shape": "C1-C2-C3-C4 178°; C3-C4-C5-O6 -176°; C4-C5-C7-F8 -68°; C3-C4-C10-C11 -55°; C12-C13-N14-H24 -27°", "energy_above_the_lowest_kj_per_mol": 7.34}